Conformers (computed, gas phase, atoms numbered as in the SMILES, hydrogens last, machine-learned potential, ±0.4 kJ/mol)

**CP(C)[C@@H]1CC[C@H](c2ccc(C(F)(F)F)cc2)C1**

{"conformer": "1", "shape": "C1-P2-C4-C5 -171°; C6-C7-C8-C9 119°; C10-C11-C12-F13 87°", "relative_energy_kj_per_mol": 0.00}
{"conformer": "2", "shape": "C1-P2-C4-C5 -173°; C6-C7-C8-C9 128°; C10-C11-C12-F13 78°", "relative_energy_kj_per_mol": 1.56}
{"conformer": "3", "shape": "C1-P2-C4-C5 -72°; C6-C7-C8-C9 68°; C10-C11-C12-F13 78°", "relative_energy_kj_per_mol": 2.75}
{"conformer": "4", "shape": "C1-P2-C4-C5 -73°; C6-C7-C8-C9 9°; C10-C11-C12-F13 78°", "relative_energy_kj_per_mol": 3.31}
{"conformer": "5", "shape": "C1-P2-C4-C5 -55°; C6-C7-C8-C9 124°; C10-C11-C12-F13 -29°", "relative_energy_kj_per_mol": 4.20}

**CP(C)[C@@H]1CC[C@@H](c2ccc(F)cc2)C1**

{"conformer": "1", "shape": "C1-P2-C4-C5 -72°; C6-C7-C8-C9 62°", "relative_energy_kj_per_mol": 0.00}
{"conformer": "2", "shape": "C1-P2-C4-C5 -68°; C6-C7-C8-C9 -10°", "relative_energy_kj_per_mol": 2.35}
{"conformer": "3", "shape": "C1-P2-C4-C5 77°; C6-C7-C8-C9 61°", "relative_energy_kj_per_mol": 3.40}
{"conformer": "4", "shape": "C1-P2-C4-C5 52°; C6-C7-C8-C9 61°", "relative_energy_kj_per_mol": 5.71}
{"conformer": "5", "shape": "C1-P2-C4-C5 47°; C6-C7-C8-C9 64°", "relative_energy_kj_per_mol": 6.51}

**CP(C)[C@@H]1CC[C@H](c2ccc(F)cc2)C1**

{"conformer": "1", "shape": "C1-P2-C4-C5 -73°; C6-C7-C8-C9 118°", "relative_energy_kj_per_mol": 0.00}
{"conformer": "2", "shape": "C1-P2-C4-C5 -74°; C6-C7-C8-C9 125°", "relative_energy_kj_per_mol": 0.64}
{"conformer": "3", "shape": "C1-P2-C4-C5 -71°; C6-C7-C8-C9 66°", "relative_energy_kj_per_mol": 1.94}
{"conformer": "4", "shape": "C1-P2-C4-C5 172°; C6-C7-C8-C9 123°", "relative_energy_kj_per_mol": 3.89}
{"conformer": "5", "shape": "C1-P2-C4-C5 -57°; C6-C7-C8-C9 2°", "relative_energy_kj_per_mol": 5.74}

**CS(=O)(=O)[C@@H]1CC[C@@H](Br)C1**

{"conformer": "1", "shape": "C1-S2-C5-C6 -179°", "relative_energy_kj_per_mol": 0.00}
{"conformer": "2", "shape": "C1-S2-C5-C6 -174°", "relative_energy_kj_per_mol": 4.73}
{"conformer": "3", "shape": "C1-S2-C5-C6 -63°", "relative_energy_kj_per_mol": 5.03}
{"conformer": "4", "shape": "C1-S2-C5-C6 55°", "relative_energy_kj_per_mol": 8.43}
{"conformer": "5", "shape": "C1-S2-C5-C6 -69°", "relative_energy_kj_per_mol": 10.54}

**CS(=O)(=O)[C@@H]1CC[C@@H](C2CC2)C1**

{"conformer": "1", "shape": "C1-S2-C5-C6 -174°; C7-C8-C9-C10 -157°", "relative_energy_kj_per_mol": 0.00}
{"conformer": "2", "shape": "C1-S2-C5-C6 -61°; C7-C8-C9-C10 41°", "relative_energy_kj_per_mol": 4.69}
{"conformer": "3", "shape": "C1-S2-C5-C6 65°; C7-C8-C9-C10 -86°", "relative_energy_kj_per_mol": 5.26}
{"conformer": "4", "shape": "C1-S2-C5-C6 179°; C7-C8-C9-C10 -157°", "relative_energy_kj_per_mol": 6.49}
{"conformer": "5", "shape": "C1-S2-C5-C6 -63°; C7-C8-C9-C10 -156°", "relative_energy_kj_per_mol": 6.74}

**CS(=O)(=O)[C@@H]1CC[C@@H](CC#N)C1**

{"conformer": "1", "shape": "C1-S2-C5-C6 -63°; C7-C8-C9-C10 58°", "relative_energy_kj_per_mol": 0.00}
{"conformer": "2", "shape": "C1-S2-C5-C6 -172°; C7-C8-C9-C10 60°", "relative_energy_kj_per_mol": 0.51}
{"conformer": "3", "shape": "C1-S2-C5-C6 -62°; C7-C8-C9-C10 -61°", "relative_energy_kj_per_mol": 3.07}
{"conformer": "4", "shape": "C1-S2-C5-C6 -73°; C7-C8-C9-C10 60°", "relative_energy_kj_per_mol": 3.37}
{"conformer": "5", "shape": "C1-S2-C5-C6 -175°; C7-C8-C9-C10 175°", "relative_energy_kj_per_mol": 3.80}